Calculated positions (Å) and forces (eV/Å, ±0.009), distorted molecules. Atoms in the order of the SMILES, hydrogens last

COc1ccc(/C=C/P(C)C)cc1

Energy above the relaxed shape: 4.857 eV

atom x y z Fx Fy Fz
C1 3.365 3.031 -3.082 1.111 3.425 0.415
O2 3.414 1.985 -2.249 -0.103 -3.448 1.439
C3 2.227 1.457 -1.674 4.892 1.423 -1.251
C4 2.497 0.309 -0.935 -5.265 -1.028 1.296
C5 1.229 -0.207 -0.296 7.492 -2.090 0.234
C6 0.047 0.423 -0.345 -0.350 -2.092 0.838
C7 -1.131 -0.060 0.252 -3.403 -2.482 2.787
C8 -1.382 -1.119 1.120 4.119 1.172 -1.908
P9 -2.953 -1.512 1.745 -0.678 0.467 1.383
C10 -2.924 -3.289 1.336 -2.468 -0.830 2.526
C11 -2.454 -1.566 3.539 3.047 -2.707 -0.672
C12 -0.011 1.449 -1.137 -1.783 9.200 -5.413
C13 1.103 2.179 -1.820 -2.458 -15.418 9.049
H14 2.780 2.932 -3.980 -0.791 0.100 -0.035
H15 3.246 3.942 -2.435 -1.251 -0.136 -0.951
H16 4.367 3.298 -3.400 0.485 -0.805 -0.366
H17 3.449 -0.206 -0.902 -0.279 0.246 0.005
H18 1.433 -1.136 0.293 -0.704 0.859 -0.457
H19 -2.072 0.457 0.082 0.304 0.515 -0.496
H20 -0.481 -1.765 1.416 -1.296 0.755 -0.257
H21 -2.009 -3.845 1.647 -0.623 0.461 -0.424
H22 -3.093 -3.206 0.250 -0.194 -1.044 0.473
H23 -3.919 -3.748 2.069 2.801 0.996 -2.723
H24 -2.237 -0.689 4.129 0.175 0.461 -0.479
H25 -1.485 -2.362 3.581 -2.164 2.311 0.004
H26 -3.169 -2.119 4.072 -1.366 -0.718 0.753
H27 -1.011 2.061 -1.380 1.834 -1.804 1.081
H28 1.075 2.940 -2.238 -1.086 12.214 -6.853

Bond to hydrogen, length, relaxed length, force on H away from its neighbour:
C1–H14 1.076 1.090 0.450
C1–H15 1.124 1.092 -0.525
C1–H16 1.085 1.085 0.357
C4–H17 1.083 1.080 -0.362
C5–H18 1.119 1.081 -1.082
C7–H19 1.087 1.087 0.059
C8–H20 1.147 1.089 -1.509
C10–H21 1.115 1.092 -0.859
C10–H22 1.102 1.089 -0.515
C10–H23 1.318 1.091 -3.975
C11–H24 1.079 1.088 0.148
C11–H25 1.255 1.091 -3.137
C11–H26 1.049 1.090 1.692
C12–H27 1.197 1.081 -2.673
C13–H28 0.869 1.078 14.032

COC[C@H]1N[C@H]1C=O

Energy above the relaxed shape: 0.680 eV

atom x y z Fx Fy Fz
C1 0.990 -1.587 -1.797 0.739 0.098 -1.139
O2 0.542 -1.218 -0.531 -0.326 -1.727 0.454
C3 0.872 0.049 -0.119 -0.456 2.152 -0.407
C4 0.387 0.278 1.310 -1.284 1.828 -3.601
N5 0.018 1.651 1.729 -0.878 -2.077 0.687
C6 -1.045 0.573 1.511 0.303 1.105 -1.012
C7 -2.024 0.698 0.332 1.210 -3.502 4.255
O8 -1.819 1.446 -0.524 0.073 3.177 -3.759
H9 0.761 -2.638 -2.007 -0.490 0.409 0.275
H10 0.583 -0.921 -2.574 -0.228 -0.279 0.130
H11 2.082 -1.543 -1.954 -0.066 0.279 0.612
H12 0.350 0.794 -0.816 1.025 -0.613 0.856
H13 1.960 0.201 -0.110 -0.057 0.100 -0.325
H14 0.908 -0.292 1.961 1.242 -1.498 2.406
H15 -0.105 2.203 0.914 0.254 0.784 -1.108
H16 -1.466 0.212 2.380 -0.887 -0.627 1.796
H17 -2.816 -0.080 0.347 -0.174 0.391 -0.118

Bond to hydrogen, length, relaxed length, force on H away from its neighbour:
C1–H9 1.096 1.086 -0.343
C1–H10 1.101 1.094 -0.176
C1–H11 1.104 1.095 -0.141
C3–H12 1.146 1.095 -1.386
C3–H13 1.099 1.096 -0.045
C4–H14 1.010 1.082 3.037
N5–H15 0.992 1.019 1.315
C6–H16 1.031 1.081 2.096
C7–H17 1.110 1.102 -0.151

COc1ccc(CN(C)/C=C\C#N)cc1

Energy above the relaxed shape: 0.690 eV

atom x y z Fx Fy Fz
C1 1.412 -3.616 2.637 -0.012 -0.031 0.007
O2 1.708 -3.505 1.258 -0.100 -0.010 0.430
C3 1.404 -2.328 0.655 0.901 -1.149 -2.086
C4 0.837 -1.234 1.304 0.105 -0.012 -0.415
C5 0.566 -0.073 0.583 -0.016 0.009 0.047
C6 0.849 0.018 -0.774 0.119 -0.425 0.147
C7 0.568 1.285 -1.547 0.007 0.003 -0.030
N8 -0.724 1.873 -1.244 0.032 -0.003 0.011
C9 -1.893 1.080 -1.571 -0.018 -0.007 -0.023
C10 -0.794 2.919 -0.392 0.012 0.004 0.012
C11 -1.858 3.463 0.255 0.020 0.000 -0.006
C12 -3.198 2.994 0.250 -0.037 -0.006 0.009
N13 -4.305 2.646 0.288 0.022 0.008 -0.003
C14 1.407 -1.092 -1.410 0.894 -2.416 0.025
C15 1.739 -2.356 -0.768 -4.537 9.183 4.974
H16 1.966 -2.879 3.220 0.014 0.007 0.008
H17 0.343 -3.495 2.822 0.003 -0.001 -0.003
H18 1.718 -4.614 2.929 0.008 -0.020 0.016
H19 0.599 -1.270 2.356 0.024 -0.062 -0.012
H20 0.115 0.768 1.096 -0.001 -0.003 -0.001
H21 1.330 2.038 -1.338 -0.007 -0.006 0.003
H22 0.611 1.069 -2.616 0.009 -0.009 -0.015
H23 -2.233 0.479 -0.727 0.008 -0.007 0.015
H24 -1.634 0.413 -2.390 0.005 0.006 0.000
H25 -2.706 1.728 -1.886 -0.009 -0.003 0.000
H26 0.162 3.401 -0.226 -0.008 -0.009 -0.008
H27 -1.673 4.346 0.845 -0.004 -0.003 0.000
H28 1.620 -1.049 -2.470 -0.055 0.212 -0.105
H29 2.117 -3.114 -1.198 2.619 -5.249 -2.999

Bond to hydrogen, length, relaxed length, force on H away from its neighbour:
C1–H16 1.091 1.091 0.016
C1–H17 1.092 1.092 -0.004
C1–H18 1.084 1.084 0.025
C4–H19 1.079 1.079 -0.015
C5–H20 1.083 1.083 -0.002
C7–H21 1.091 1.091 -0.008
C7–H22 1.091 1.091 0.017
C9–H23 1.090 1.090 0.013
C9–H24 1.088 1.088 -0.002
C9–H25 1.086 1.086 0.005
C10–H26 1.083 1.083 -0.012
C11–H27 1.078 1.078 -0.003
C14–H28 1.082 1.082 0.100
C15–H29 0.950 1.080 6.588

N[C@H](CC(=O)O)C(=O)NCC(=O)O

Energy above the relaxed shape: 2.528 eV

atom x y z Fx Fy Fz
N1 0.395 -3.027 0.009 -0.014 0.015 -0.004
C2 0.573 -1.630 -0.346 0.008 -0.005 -0.016
C3 1.493 -0.977 0.684 0.052 0.024 0.042
C4 2.099 0.324 0.243 -0.035 0.059 0.120
O5 2.039 0.797 -0.868 0.005 -0.022 -0.081
O6 2.782 0.910 1.234 0.021 -0.051 -0.065
C7 -0.751 -0.865 -0.372 -0.055 -0.120 0.149
O8 -1.695 -1.202 0.321 0.034 0.048 -0.087
N9 -0.786 0.222 -1.191 -0.042 0.039 -0.177
C10 -1.806 1.204 -0.955 0.748 -0.149 0.461
C11 -1.548 1.977 0.323 5.268 -0.115 4.480
O12 -0.284 1.829 1.229 -7.608 1.037 -5.312
O13 -2.549 2.834 0.579 1.648 -0.956 0.181
H14 -0.280 -3.072 0.765 0.002 -0.003 0.019
H15 -0.037 -3.517 -0.762 -0.007 -0.011 -0.021
H16 1.049 -1.571 -1.325 0.000 0.004 -0.001
H17 0.974 -0.814 1.628 -0.010 0.022 -0.009
H18 2.316 -1.664 0.888 -0.015 -0.007 -0.015
H19 3.137 1.733 0.875 -0.030 -0.003 0.009
H20 0.117 0.556 -1.498 0.010 0.035 0.041
H21 -2.775 0.719 -0.868 -0.051 0.006 0.116
H22 -1.853 1.909 -1.782 0.029 0.086 0.035
H23 -2.321 3.292 1.398 0.041 0.067 0.135

Bond to hydrogen, length, relaxed length, force on H away from its neighbour:
N1–H14 1.014 1.014 0.013
N1–H15 1.011 1.011 0.024
C2–H16 1.090 1.090 0.001
C3–H17 1.090 1.090 0.000
C3–H18 1.091 1.091 -0.010
O6–H19 0.966 0.966 -0.017
N9–H20 1.011 1.011 0.008
C10–H21 1.087 1.087 0.052
C10–H22 1.088 1.088 0.028
O13–H23 0.966 0.966 0.156

CS/C=C\[C@H]1C[C@@H]1[SiH3]

Energy above the relaxed shape: 1.426 eV

atom x y z Fx Fy Fz
C1 3.134 -0.856 2.472 -2.429 0.760 1.951
S2 1.527 -0.958 1.655 -1.142 -0.612 0.788
C3 1.822 -0.126 0.190 0.393 1.030 -0.882
C4 0.949 0.526 -0.598 -2.801 -1.615 2.340
C5 -0.600 0.554 -0.242 5.998 1.913 -8.616
C6 -1.273 1.652 -0.925 -3.681 0.312 1.639
C7 -1.508 0.193 -1.390 0.058 0.192 -1.057
Si8 -3.088 -0.737 -0.951 1.313 -0.419 -2.534
H9 3.297 0.209 2.641 0.630 -0.410 0.092
H10 3.768 -1.363 1.855 2.241 -0.837 -1.462
H11 3.040 -1.435 3.427 0.035 0.753 -0.815
H12 2.849 -0.107 -0.103 0.667 -0.142 -0.227
H13 1.223 0.866 -1.558 0.349 0.539 -0.825
H14 -0.795 0.289 0.631 -1.901 -2.093 7.495
H15 -2.138 2.078 -0.278 1.460 -0.389 -1.499
H16 -0.782 2.345 -1.574 0.316 0.085 -0.065
H17 -1.007 -0.021 -2.390 -0.622 0.084 1.521
H18 -2.825 -2.212 -0.994 -0.132 0.368 0.025
H19 -3.450 -0.366 0.330 -0.651 0.595 1.938
H20 -4.123 -0.392 -1.954 -0.102 -0.113 0.191

Bond to hydrogen, length, relaxed length, force on H away from its neighbour:
C1–H9 1.091 1.087 -0.292
C1–H10 1.020 1.089 2.694
C1–H11 1.121 1.086 -1.086
C3–H12 1.068 1.084 0.701
C4–H13 1.055 1.084 1.015
C5–H14 0.933 1.083 8.005
C6–H15 1.161 1.080 -2.066
C6–H16 1.069 1.080 0.240
C7–H17 1.139 1.084 -1.625
Si8–H18 1.499 1.477 -0.386
Si8–H19 1.382 1.478 2.127
Si8–H20 1.482 1.478 -0.084

C=Cc1ccc(OC(C)=O)[nH]1

Energy above the relaxed shape: 1.062 eV

atom x y z Fx Fy Fz
C1 -2.534 -2.204 -0.972 -0.255 0.088 -0.059
C2 -2.741 -0.888 -0.835 2.353 0.140 0.633
C3 -1.602 0.056 -0.405 -13.825 2.732 -3.173
C4 -1.894 1.458 -0.277 1.744 -1.520 0.219
C5 -0.640 1.987 0.122 -0.188 0.050 -0.035
C6 0.210 0.915 0.188 1.047 0.782 0.377
O7 1.536 0.979 0.537 0.298 -0.234 0.047
C8 2.322 -0.120 0.581 -0.028 0.349 0.035
C9 3.709 0.262 0.993 0.000 0.015 0.015
O10 1.950 -1.236 0.325 -0.106 -0.142 -0.046
N11 -0.453 -0.225 -0.147 8.418 -2.075 1.873
H12 -3.335 -2.861 -1.273 0.010 -0.061 -0.006
H13 -1.569 -2.659 -0.792 0.018 -0.022 0.003
H14 -3.727 -0.485 -1.028 0.269 0.338 0.115
H15 -2.804 2.012 -0.434 -0.047 -0.381 -0.065
H16 -0.382 3.008 0.335 0.091 0.021 0.028
H17 3.683 0.724 1.978 0.004 -0.011 -0.013
H18 4.333 -0.624 1.011 0.009 -0.006 0.000
H19 4.109 0.994 0.295 0.003 -0.010 0.003
H20 -0.014 -1.128 -0.167 0.185 -0.052 0.045

Bond to hydrogen, length, relaxed length, force on H away from its neighbour:
C1–H12 1.079 1.079 0.031
C1–H13 1.082 1.082 0.026
C2–H14 1.083 1.083 -0.140
C4–H15 1.077 1.077 -0.147
C5–H16 1.074 1.074 0.047
C9–H17 1.088 1.088 -0.017
C9–H18 1.084 1.084 0.010
C9–H19 1.088 1.088 -0.008
N11–H20 1.004 1.004 0.127